Computed forces (±0.009 eV/Å), one bond to hydrogen stretched or pressed. Atoms in the order of the SMILES, hydrogens last

molecule	bond	relaxed length (Å)	length (Å)	force on H, away from its neighbour (eV/Å)	energy above the relaxed shape (eV)
C=C[C@@H](N/C=C\[C@@H]1CO1)S(C)(=O)=O	C5–H19	1.083	0.953	6.596	0.377